Enthalpies of isomers of C15H18, computed (isolated molecules, 298.15 K, ±0.011 eV)

isomer: ΔH relative to the lowest isomer listed (eV)
CC#C[C@@H]1CC[C@H](c2ccc(C)cc2)C1: 0.000
CC#C[C@@H]1CC[C@@H](c2ccc(C)cc2)C1: 0.016